# Conformers (computed, gas phase, atoms numbered as in the SMILES, hydrogens last, ±0.1 kcal/mol)

## NC(=O)COC(=O)/C=C\O

conformer,shape,energy above the lowest (kcal/mol)
1,H11-N1-C2-O3 0°; N1-C2-C4-O5 2°; C2-C4-O5-C6 -176°; C4-O5-C6-O7 0°; O5-C6-C8-C9 -180°; hydrogen bond O10-H···O7 1.77 Å,0.00
2,H11-N1-C2-O3 1°; N1-C2-C4-O5 -9°; C2-C4-O5-C6 -85°; C4-O5-C6-O7 0°; O5-C6-C8-C9 -178°; hydrogen bond O10-H···O7 1.77 Å,0.38
3,H11-N1-C2-O3 -168°; N1-C2-C4-O5 58°; C2-C4-O5-C6 -89°; C4-O5-C6-O7 5°; O5-C6-C8-C9 180°; hydrogen bond N1-H···O7 2.08 Å; hydrogen bond O10-H···O7 1.77 Å,0.48
4,H11-N1-C2-O3 -159°; N1-C2-C4-O5 -159°; C2-C4-O5-C6 67°; C4-O5-C6-O7 4°; O5-C6-C8-C9 -180°; hydrogen bond O10-H···O7 1.76 Å,1.67
5,H11-N1-C2-O3 5°; N1-C2-C4-O5 179°; C2-C4-O5-C6 180°; C4-O5-C6-O7 0°; O5-C6-C8-C9 180°; hydrogen bond O10-H···O7 1.77 Å,3.82

## NC(=O)COC(=O)/C=C/[N+](=O)[O-]

conformer,shape,energy above the lowest (kcal/mol)
1,H13-N1-C2-O3 179°; N1-C2-C4-O5 -1°; C2-C4-O5-C6 177°; C4-O5-C6-O7 0°; O5-C6-C8-C9 180°,0.00
2,H13-N1-C2-O3 -174°; N1-C2-C4-O5 11°; C2-C4-O5-C6 86°; C4-O5-C6-O7 -1°; O5-C6-C8-C9 177°,0.62
3,H13-N1-C2-O3 -9°; N1-C2-C4-O5 -165°; C2-C4-O5-C6 68°; C4-O5-C6-O7 5°; O5-C6-C8-C9 179°,0.83
4,H13-N1-C2-O3 -8°; N1-C2-C4-O5 -172°; C2-C4-O5-C6 71°; C4-O5-C6-O7 8°; O5-C6-C8-C9 12°,1.15
5,H13-N1-C2-O3 -173°; N1-C2-C4-O5 8°; C2-C4-O5-C6 89°; C4-O5-C6-O7 -2°; O5-C6-C8-C9 -6°,1.17

## NC(=O)COC(=O)/C=C\[N+](=O)[O-]

conformer,shape,energy above the lowest (kcal/mol)
1,H13-N1-C2-O3 6°; N1-C2-C4-O5 -2°; C2-C4-O5-C6 95°; C4-O5-C6-O7 -4°; O5-C6-C8-C9 90°; hydrogen bond N1-H···O11 2.05 Å,0.00
2,H13-N1-C2-O3 174°; N1-C2-C4-O5 68°; C2-C4-O5-C6 -90°; C4-O5-C6-O7 1°; O5-C6-C8-C9 -92°; hydrogen bond N1-H···O7 2.16 Å,1.86

## NC(=O)COC(=O)/C=C\[SiH3]

conformer,shape,energy above the lowest (kcal/mol)
1,H11-N1-C2-O3 1°; N1-C2-C4-O5 0°; C2-C4-O5-C6 179°; C4-O5-C6-O7 0°; O5-C6-C8-C9 180°,0.00
2,H11-N1-C2-O3 -168°; N1-C2-C4-O5 57°; C2-C4-O5-C6 -87°; C4-O5-C6-O7 3°; O5-C6-C8-C9 -178°; hydrogen bond N1-H···O7 2.07 Å,0.15
3,H11-N1-C2-O3 -10°; N1-C2-C4-O5 -157°; C2-C4-O5-C6 67°; C4-O5-C6-O7 3°; O5-C6-C8-C9 -179°,1.43
4,H11-N1-C2-O3 4°; N1-C2-C4-O5 13°; C2-C4-O5-C6 -166°; C4-O5-C6-O7 5°; O5-C6-C8-C9 15°,1.96